**Heats of reaction (calculated, gas phase, 298.15 K, machine-learned potential, ±3 kJ/mol)**

reaction: type; heat of reaction (kJ/mol)
Oc1nc2ccc(F)cc2[nH]1 + O[N+](=O)[O-] = O=[N+]([O-])c1cc(F)cc2[nH]c(O)nc12 + O: nitration of the aromatic ring with nitric acid; -105.1
Oc1nc2ccc(F)cc2[nH]1 + O[N+](=O)[O-] = O=[N+]([O-])c1c(F)ccc2nc(O)[nH]c12 + O: nitration of the aromatic ring with nitric acid; -109.6
Oc1nc2ccc(F)cc2[nH]1 + ClCl = Oc1nc2cc(Cl)c(F)cc2[nH]1 + Cl: chlorination of the aromatic ring; -109.6
Oc1nc2ccc(F)cc2[nH]1 + ClCl = Oc1nc2ccc(F)c(Cl)c2[nH]1 + Cl: chlorination of the aromatic ring; -113.2